Calculated geometry (gas phase, Å, at the energy minimum):

27
C9H11F3N2OS
N -1.30 1.62 -0.04
H 2.48 1.20 1.87
H 1.19 0.09 2.27
C -1.17 1.83 1.39
C -0.70 0.21 -2.02
C 0.30 -0.93 -1.71
H -0.74 2.30 -0.53
O 0.34 -1.56 0.73
H 2.38 -0.21 0.00
H -0.18 1.10 -2.36
H -0.16 -1.91 -1.81
N 2.60 -0.90 -2.95
C -1.04 0.29 -0.52
H -1.51 -0.03 -2.70
H -1.83 2.64 1.71
C 1.49 0.39 0.15
C -0.75 -2.25 1.05
F -0.38 -3.30 1.76
S 0.47 2.36 1.93
F -1.62 -1.54 1.78
C 0.30 -0.47 -0.22
H -1.47 0.93 1.92
H -1.88 -0.35 -0.29
C 1.58 -0.93 -2.41
F -1.43 -2.70 -0.02
H 1.56 1.23 -0.55
C 1.47 0.90 1.59

Structure: N#C[C@@H]1C[C@@H]2NCSCC[C@]12OC(F)(F)F

27
C9H11F3N2OS
H 1.17 2.55 -1.21
N 2.13 -0.25 -0.04
C 0.81 1.92 -0.41
C 0.97 0.40 -0.56
H 2.18 -0.11 0.96
C -0.53 -2.15 -0.82
H 3.09 -2.09 0.07
C 2.19 -1.65 -0.37
H -1.27 2.31 0.41
H 1.20 2.27 0.55
N -1.88 1.77 -2.64
S 0.83 -2.73 0.23
H -1.92 -1.25 0.56
H -2.00 -0.61 -1.07
F -0.81 0.05 3.58
H 2.24 -1.76 -1.45
H 0.85 0.14 -1.61
C -1.31 -0.95 -0.29
H -1.20 -2.99 -0.94
F -0.76 1.98 2.65
H -0.12 -1.94 -1.81
O -0.12 0.17 1.53
C -0.42 0.22 0.12
C -0.98 0.68 2.43
C -0.72 1.70 -0.30
F -2.26 0.57 2.06
C -1.38 1.75 -1.60

Structure: N#C[C@@H]1C[C@H]2NCSCC[C@]12OC(F)(F)F

23
C7H12O2S2
H 2.00 0.38 -1.06
H 0.83 -0.14 -3.08
O -0.82 0.93 2.20
H -0.87 -1.81 4.14
S 1.63 0.53 1.32
H -0.03 -1.71 2.49
H -0.50 0.64 -4.01
H -1.15 1.99 -1.97
C -0.61 -1.24 3.26
S -1.29 -0.40 -2.00
C -0.91 1.18 -1.29
C -0.20 -0.23 -3.43
H -1.56 0.50 4.01
C -0.18 0.47 1.03
H -0.43 2.48 0.25
C 2.19 -0.26 -0.20
H -0.32 -1.14 -4.01
H 1.69 -1.22 -0.34
H -0.47 -0.54 0.79
C -0.53 1.44 -0.04
C -1.01 0.03 3.21
H 3.26 -0.41 -0.09
O -0.73 -1.49 -1.17

Structure: C=CO[C@@H](/C=C\[S@@](C)=O)SC

33
C13H19P
H 0.27 0.80 -1.03
H 1.16 2.84 1.88
H -3.04 0.32 -2.98
H 1.99 -0.76 0.38
C -1.79 -0.90 -1.53
H -2.36 -0.13 3.03
H -2.99 -1.20 0.89
H -2.18 -1.81 -4.00
C -1.78 0.06 2.14
C 1.28 2.06 1.12
H -0.42 1.39 3.14
H 3.33 -0.32 3.31
C -0.69 0.92 2.20
H 1.43 2.58 0.17
H -2.66 -1.54 -1.38
C -0.31 0.58 -0.14
H 0.26 -1.24 -2.23
C 2.48 0.30 3.03
H 3.00 0.23 -0.70
H 1.60 -0.33 2.90
H 3.76 -0.79 0.53
P 2.91 1.24 1.51
C -0.73 -1.67 -2.36
C 0.07 1.18 1.06
C 2.90 -0.16 0.32
C -1.41 -1.13 -3.64
H 2.30 1.00 3.85
C -2.02 -0.00 -2.77
C -2.13 -0.53 0.94
H -1.37 0.87 -2.74
H -0.67 -2.75 -2.23
H -0.77 -0.84 -4.47
C -1.40 -0.28 -0.22

Structure: CP(C)Cc1cccc(C2CCC2)c1

25
C9H14O2
O 1.82 1.86 1.81
C -0.59 -3.25 0.02
C 0.36 -3.37 1.18
C -0.31 0.14 -0.40
H -1.09 -1.74 1.56
H 1.26 -1.35 -0.36
H -1.26 0.28 0.11
H -0.51 -0.12 -1.44
H -1.50 2.29 -1.87
C -0.75 3.03 -1.59
H -0.92 2.71 0.54
O 1.19 -0.24 1.37
H -1.55 -3.72 0.10
C 1.27 1.08 1.09
C 0.50 -0.94 0.31
C -0.31 -2.06 0.89
H 0.01 3.05 -2.37
C -0.14 2.71 -0.23
H 1.35 1.38 -0.99
C 0.57 1.37 -0.23
H 0.03 -3.91 2.05
H 1.42 -3.44 0.97
H -1.25 4.00 -1.58
H 0.57 3.48 0.05
H -0.16 -3.25 -0.97

Structure: CC[C@@H]1C[C@H](C2CC2)OC1=O

30
C12H13NO4
H -2.73 0.12 -3.20
H 1.98 -1.97 -0.84
C -2.43 -0.75 -1.30
H 2.82 3.07 2.27
N -3.14 1.57 -1.72
H 3.86 3.90 1.09
O -2.45 -0.70 0.03
O 3.30 2.06 0.52
H -0.90 -4.16 -0.07
C 2.34 1.10 0.52
H -2.12 -1.69 -1.74
C 0.20 0.15 1.08
H 0.88 -3.69 -0.20
H 2.12 3.75 0.77
H -2.53 -2.72 0.47
H -0.76 0.28 1.56
C 2.65 -0.07 -0.20
C 0.49 -1.02 0.39
C 2.99 3.26 1.21
C -0.14 -3.39 -0.01
H 0.84 2.10 1.70
O -3.37 2.36 -2.63
C -0.47 -2.13 0.32
C 1.11 1.21 1.16
C 1.73 -1.10 -0.26
O -3.21 1.83 -0.53
C -2.75 0.24 -2.13
H 3.60 -0.13 -0.70
C -1.91 -1.85 0.69
H -2.00 -1.62 1.75

Structure: C=C(CO/C=C\[N+](=O)[O-])c1ccc(OC)cc1